Calculated vibrations (gas phase, harmonic):

CC(=O)c1cccc(O)n1, C7H7NO2:

Frequencies (harmonic, cm-1): 51, 142, 150, 182, 222, 361, 389, 431, 490, 504, 530, 563, 612, 674, 712, 748, 828, 921, 939, 972, 1009, 1013, 1046, 1091, 1129, 1159, 1226, 1284, 1344, 1364, 1402, 1466, 1475, 1485, 1509, 1630, 1653, 1757, 3058, 3130, 3172, 3199, 3225, 3232, 3794
Zero-point energy: 342.6 kJ/mol
Entropy at 298.15 K (vibrations below 60 cm^-1 counted as 60): 385.9 J/(mol K)
Rotational constants (GHz): 2.533, 1.030, 0.736

O=CC=C=Cc1ccc(Cl)cc1, C10H7ClO:

Frequencies (harmonic, cm-1): 32, 42, 100, 132, 140, 220, 245, 336, 356, 371, 414, 452, 494, 511, 609, 642, 704, 710, 770, 836, 840, 851, 906, 966, 984, 1012, 1034, 1069, 1118, 1122, 1126, 1198, 1216, 1259, 1304, 1329, 1386, 1427, 1461, 1533, 1619, 1644, 1749, 1991, 2954, 3151, 3173, 3184, 3185, 3214, 3215
Zero-point energy: 360.9 kJ/mol
Entropy at 298.15 K (vibrations below 60 cm^-1 counted as 60): 438.2 J/(mol K)
Rotational constants (GHz): 2.516, 0.284, 0.261

C(/Oc1ccccc1)=C(\c1ccncc1)C1CC1, C16H15NO:

Frequencies (harmonic, cm-1): 27, 36, 45, 50, 65, 113, 138, 151, 233, 253, 260, 336, 345, 388, 419, 421, 472, 504, 532, 560, 611, 623, 665, 677, 704, 747, 756, 772, 800, 827, 835, 840, 843, 881, 900, 915, 915, 963, 980, 982, 1001, 1003, 1007, 1016, 1021, 1044, 1061, 1081, 1092, 1098, 1112, 1124, 1128, 1169, 1178, 1191, 1202, 1227, 1245, 1252, 1272, 1314, 1329, 1348, 1353, 1359, 1427, 1447, 1475, 1492, 1516, 1529, 1532, 1592, 1640, 1642, 1648, 1698, 3141, 3144, 3154, 3169, 3172, 3174, 3186, 3193, 3196, 3203, 3204, 3209, 3215, 3231, 3247
Zero-point energy: 707.5 kJ/mol
Entropy at 298.15 K (vibrations below 60 cm^-1 counted as 60): 525.4 J/(mol K)
Rotational constants (GHz): 0.797, 0.213, 0.178

C/C(=N/O)[Si](C)(C)C, C5H13NOSi:

Frequencies (harmonic, cm-1): 43, 128, 144, 149, 153, 160, 191, 199, 208, 214, 237, 297, 321, 367, 485, 531, 597, 654, 683, 703, 710, 769, 779, 864, 869, 874, 939, 1015, 1043, 1201, 1285, 1287, 1295, 1359, 1408, 1455, 1460, 1464, 1465, 1470, 1479, 1488, 1489, 1656, 3027, 3032, 3032, 3034, 3099, 3108, 3108, 3110, 3114, 3133, 3136, 3137, 3845
Zero-point energy: 457.6 kJ/mol
Entropy at 298.15 K (vibrations below 60 cm^-1 counted as 60): 444.6 J/(mol K)
Rotational constants (GHz): 1.870, 1.453, 1.114

NC/N=C/CF, C3H7FN2:

Frequencies (harmonic, cm-1): 53, 125, 176, 213, 317, 420, 509, 530, 865, 889, 933, 1006, 1058, 1079, 1136, 1163, 1238, 1264, 1350, 1393, 1399, 1418, 1504, 1506, 1674, 1727, 3010, 3025, 3061, 3096, 3139, 3511, 3595
Zero-point energy: 283.4 kJ/mol
Entropy at 298.15 K (vibrations below 60 cm^-1 counted as 60): 346.1 J/(mol K)
Rotational constants (GHz): 12.589, 1.358, 1.318

NC/N=C\CF, C3H7FN2:

Frequencies (harmonic, cm-1): 41, 82, 164, 273, 364, 391, 437, 660, 767, 864, 930, 975, 1059, 1085, 1097, 1173, 1221, 1272, 1354, 1393, 1408, 1415, 1482, 1492, 1678, 1704, 3013, 3043, 3059, 3091, 3124, 3512, 3593
Zero-point energy: 282.4 kJ/mol
Entropy at 298.15 K (vibrations below 60 cm^-1 counted as 60): 347.2 J/(mol K)
Rotational constants (GHz): 14.274, 1.458, 1.355